Proton affinities of COC(=O)C(=O)CC=O, computed (isolated molecules, 298.15 K, from a machine-learned potential, ±0.5 kcal/mol)

| ion formed | atom | proton affinity (kcal/mol) |
| --- | --- | --- |
| COC(=[OH+])C(=O)CC=O | O | 198.2 |
| COC(=O)C(=[OH+])CC=O | O | 193.5 |
| C[OH+]C(=O)C(=O)CC=O | O | 177.2 |